# Calculated geometry and vibrations (gas phase, Å, at the energy minimum)

## O=C[SiH2]OCc1ccc([N+](=O)[O-])cc1, C8H9NO4Si

23
C8H9NO4Si
H -4.18 0.41 -0.04
N 2.09 -3.17 0.01
C 1.56 -1.81 0.13
H -0.56 2.27 1.35
H 0.29 -2.33 1.76
C 1.53 0.45 -0.62
H -2.81 2.22 -2.23
C 0.62 -1.54 1.11
H 0.78 2.88 0.38
O 2.92 -3.38 -0.86
C -3.22 0.93 0.19
C 0.12 -0.25 1.21
O -2.94 1.14 1.35
C 2.03 -0.83 -0.74
O 1.67 -4.02 0.79
H 1.87 1.23 -1.29
O -0.87 2.41 -0.68
H -0.63 -0.01 1.95
H -1.56 0.19 -1.84
H 2.77 -1.09 -1.48
C -0.01 2.14 0.43
C 0.57 0.75 0.35
Si -2.06 1.44 -1.24

Frequencies (harmonic, cm-1): 27, 37, 51, 65, 85, 108, 121, 178, 229, 236, 329, 348, 410, 420, 428, 492, 526, 535, 620, 640, 648, 706, 736, 755, 783, 821, 856, 873, 888, 900, 924, 964, 989, 1001, 1010, 1036, 1122, 1127, 1133, 1197, 1244, 1271, 1336, 1349, 1387, 1394, 1410, 1451, 1518, 1535, 1588, 1652, 1657, 1688, 2238, 2284, 2846, 3068, 3122, 3190, 3197, 3236, 3237
Zero-point energy: 4.417 eV
Entropy at 298.15 K (vibrations below 60 cm^-1 counted as 60): 498.7 J/(mol K)
Rotational constants (GHz): 1.270, 0.315, 0.290

## C[P@@](C/C=N\O)n1cnnn1, C4H8N5OP

19
C4H8N5OP
N 0.68 -0.83 -1.30
C 0.53 0.82 1.56
H -1.83 1.85 3.04
C 1.23 -1.25 -2.45
H -2.22 -1.19 -0.75
N 2.03 -2.41 -0.86
H 1.36 1.67 -0.20
H 1.36 0.15 1.76
H -2.47 0.25 0.26
P -0.50 0.45 -1.07
O -1.36 1.80 2.21
N 1.21 -1.59 -0.30
C -1.73 -0.46 -0.10
N -0.28 0.96 2.54
C 0.38 1.44 0.22
N 2.07 -2.23 -2.21
H -0.18 2.37 0.30
H 1.00 -0.83 -3.41
H -1.29 -0.97 0.76

Frequencies (harmonic, cm-1): 37, 52, 87, 99, 158, 176, 198, 236, 293, 353, 361, 429, 458, 545, 641, 676, 693, 726, 741, 839, 886, 893, 909, 914, 944, 970, 1011, 1034, 1086, 1121, 1194, 1214, 1246, 1300, 1333, 1337, 1376, 1384, 1446, 1456, 1472, 1496, 1698, 3046, 3063, 3121, 3141, 3148, 3209, 3287, 3844
Zero-point energy: 3.805 eV
Entropy at 298.15 K (vibrations below 60 cm^-1 counted as 60): 443.4 J/(mol K)
Rotational constants (GHz): 2.158, 0.596, 0.538